**Computed reaction enthalpies from bond strengths (gas phase, 298.15 K, bond dissociation enthalpies in kcal/mol, machine-learned potential, ±0.6 kcal/mol)**

CS(=O)(=O)c1ccc2ccc(S)nc2c1 + N (ammonia) → CS(=O)(=O)c1ccc2ccc(N)nc2c1 + S (hydrogen sulfide): ΔH -4.9 kcal/mol
  broken: C-S in CS(=O)(=O)c1ccc2ccc(S)nc2c1 85.1, N-H in N (ammonia) 107.2
  formed: C-N in CS(=O)(=O)c1ccc2ccc(N)nc2c1 106.3, S-H in S (hydrogen sulfide) 90.9